Reaction energies (calculated, isolated molecules, 298.15 K, from a machine-learned potential, ±2 kJ/mol)

reaction                                                                    reaction enthalpy (kJ/mol)  ΔG (kJ/mol)
C#CCOB(O)O + methane, C → propyne, C#CC + COB(O)O                           3.6                         -3.2
C#CCOB(O)O + hydrogen, [H][H] → C=CCOB(O)O                                  -178.3                      -141.5
C#CCOB(O)O + methane, C → acetylene, C#C + CCOB(O)O                         11.7                        11.8
C#CCOB(O)O + chlorine, ClCl → C#CC(Cl)OB(O)O + hydrogen chloride, Cl        -110.3                      -107.2
C=CCCOB(O)O + water, O → CC(O)CCOB(O)O                                      -57.0                       -2.5
C=CCCOB(O)O + water, O → OCCCCOB(O)O                                        -37.0                       16.9
C=CCCOB(O)O + bromine, BrBr → OB(O)OCCC(Br)CBr                              -128.3                      -76.8
C=CCCOB(O)O + methane, C → ethylene, C=C + CCCOB(O)O                        19.3                        16.5
C=CCOB(O)O + hydrogen bromide, Br → OB(O)OCCCBr                             -78.1                       -31.4
C=CCOB(O)O + water, O → OCCCOB(O)O                                          -43.2                       9.5
C=CCOB(O)O + hydrogen chloride, Cl → CC(Cl)COB(O)O                          -78.2                       -32.7
C=CCOB(O)O + methane, C → ethylene, C=C + CCOB(O)O                          14.4                        11.1
CC#CCOB(O)O + chlorine, ClCl → OB(O)OCC#CCCl + hydrogen chloride, Cl        -100.6                      -96.5
CC#CCOB(O)O + hydrogen, [H][H] → CC=CCOB(O)O                                -171.0                      -130.4
CC#CCOB(O)O + chlorine, ClCl → CC#CC(Cl)OB(O)O + hydrogen chloride, Cl      -115.7                      -112.9
CC#CCOB(O)O + methane, C → propyne, C#CC + CCOB(O)O                         9.7                         8.7
CC(=O)CCOB(O)O + chlorine, ClCl → O=C(CCl)CCOB(O)O + hydrogen chloride, Cl  -102.2                      -102.5
CC(=O)CCOB(O)O + water, O → CC(O)(O)CCOB(O)O                                -17.0                       29.2
CC(=O)CCOB(O)O + hydroxylamine, NO → CC(CCOB(O)O)=NO + water, O             -42.7                       -37.5
CC(=O)CCOB(O)O + methanol, CO → COC(C)(O)CCOB(O)O                           -33.9                       23.6
CC(=O)COB(O)O + chlorine, ClCl → O=C(CCl)COB(O)O + hydrogen chloride, Cl    -105.0                      -102.3
CC(=O)COB(O)O + methylamine, CN → CN=C(C)COB(O)O + water, O                 -4.4                        0.7
CC(=O)COB(O)O + water, O → CC(O)(O)COB(O)O                                  -34.0                       19.2
CC(=O)COB(O)O + methanol, CO → COC(C)(O)COB(O)O                             -48.1                       10.2